Relaxed molecules, computed positions (Å). Atoms in the order of the SMILES, hydrogens last

C=C[C@H](CC#N)O/C=C/[S@@](C)=O:

23
C=C[C@H](CC#N)O/C=C/[S@@](C)=O
C 1.474 -1.153 0.975
C 0.559 -1.664 0.158
C 0.108 -1.021 -1.123
C 0.587 -1.812 -2.345
C 0.082 -3.182 -2.320
N -0.340 -4.257 -2.268
O 0.642 0.278 -1.317
C 0.060 1.300 -0.648
C -0.922 1.232 0.253
S -1.530 2.765 0.901
C -1.042 2.462 2.604
O -0.641 3.837 0.393
H 1.944 -0.200 0.770
H 1.770 -1.679 1.869
H 0.096 -2.619 0.377
H -0.985 -0.967 -1.147
H 0.242 -1.319 -3.252
H 1.675 -1.827 -2.352
H 0.482 2.256 -0.921
H -1.400 0.329 0.603
H 0.036 2.320 2.630
H -1.331 3.340 3.179
H -1.564 1.582 2.977

C=C/C=C(\C(=O)O)C(=O)COC:

22
C=C/C=C(\C(=O)O)C(=O)COC
C 0.370 2.880 1.855
C -0.361 1.760 1.739
C -0.272 0.971 0.530
C -0.930 -0.176 0.221
C -1.885 -0.827 1.190
O -1.886 -0.575 2.368
O -2.739 -1.709 0.674
C -0.740 -0.750 -1.127
O -1.524 -1.564 -1.603
C 0.438 -0.325 -2.005
O 1.666 -0.198 -1.341
C 2.140 -1.445 -0.868
H 0.326 3.487 2.748
H 1.029 3.205 1.061
H -1.007 1.424 2.532
H 0.402 1.368 -0.217
H -2.543 -1.813 -0.281
H 0.208 0.646 -2.446
H 0.487 -1.066 -2.807
H 3.104 -1.265 -0.404
H 2.256 -2.153 -1.693
H 1.461 -1.873 -0.125

CP(C)[C@H](CC=O)Cc1ccc(F)cc1:

31
CP(C)[C@H](CC=O)Cc1ccc(F)cc1
C -0.901 2.879 -1.665
P 0.765 2.115 -1.533
C 1.515 3.313 -0.358
C 0.383 0.710 -0.383
C 1.673 0.144 0.209
C 2.022 0.663 1.577
O 1.316 1.373 2.250
C -0.410 -0.368 -1.139
C -0.806 -1.530 -0.265
C -0.347 -2.818 -0.533
C -0.693 -3.895 0.279
C -1.507 -3.660 1.369
F -1.845 -4.689 2.164
C -1.985 -2.396 1.672
C -1.629 -1.337 0.847
H -0.801 3.854 -2.142
H -1.363 3.014 -0.686
H -1.553 2.273 -2.291
H 1.616 4.272 -0.869
H 0.913 3.442 0.540
H 2.514 2.990 -0.071
H -0.227 1.093 0.440
H 2.536 0.311 -0.446
H 1.609 -0.944 0.321
H 3.000 0.324 1.964
H 0.187 -0.733 -1.978
H -1.308 0.084 -1.567
H 0.288 -2.986 -1.393
H -0.344 -4.896 0.075
H -2.619 -2.256 2.535
H -1.995 -0.345 1.077

C[S@](=O)C/C(=N\O)C(C)(C)C:

26
C[S@](=O)C/C(=N\O)C(C)(C)C
C 2.807 0.053 0.812
S 1.653 1.081 1.718
O 0.875 0.177 2.600
C 0.591 1.580 0.317
C 0.082 0.486 -0.571
N 0.636 0.210 -1.694
O 1.767 1.007 -1.958
C -1.125 -0.376 -0.204
C -1.984 -0.625 -1.446
C -1.981 0.300 0.866
C -0.622 -1.719 0.338
H 3.336 0.666 0.085
H 2.271 -0.754 0.316
H 3.491 -0.346 1.556
H -0.226 2.111 0.801
H 1.190 2.288 -0.253
H 2.006 0.716 -2.842
H -2.839 -1.243 -1.171
H -2.358 0.314 -1.856
H -1.419 -1.134 -2.222
H -2.844 -0.332 1.076
H -1.428 0.432 1.795
H -2.356 1.268 0.528
H -0.019 -1.577 1.234
H -1.474 -2.350 0.596
H -0.031 -2.234 -0.420